Computed positions (Å), a relaxed molecule. Atoms in the order of the SMILES, hydrogens last

24
C9H12O3
O 0.531 0.267 1.033
C 0.273 -0.638 0.274
C 1.241 -1.399 -0.542
C 2.538 -1.091 -0.656
C 3.256 0.026 -0.023
C 4.623 -0.201 0.464
O 4.403 0.473 -0.768
O -0.972 -1.098 0.062
C -2.012 -0.405 0.782
C -2.369 0.893 0.134
C -3.803 1.339 0.199
C -3.220 0.864 -1.102
H 0.838 -2.243 -1.082
H 3.160 -1.713 -1.293
H 2.671 0.810 0.431
H 5.058 -1.188 0.373
H 4.996 0.416 1.271
H -2.857 -1.089 0.754
H -1.689 -0.262 1.811
H -1.614 1.662 0.199
H -4.506 0.690 0.700
H -3.994 2.394 0.318
H -3.023 1.597 -1.869
H -3.529 -0.104 -1.465

Bonds of each atom but hydrogen, with their lengths:
O1: C2 1.209
C2: O1 1.209, C3 1.477, O8 1.344
C3: C2 1.477, C4 1.338, H13 1.080
C4: C3 1.338, C5 1.471, H14 1.086
C5: C4 1.471, C6 1.469, O7 1.439, H15 1.078
C6: C5 1.469, O7 1.421, H16 1.082, H17 1.082
O7: C5 1.439, C6 1.421
O8: C2 1.344, C9 1.442
C9: O8 1.442, C10 1.494, H18 1.088, H19 1.088
C10: C9 1.494, C11 1.503, C12 1.501, H20 1.080
C11: C10 1.503, C12 1.503, H21 1.080, H22 1.079
C12: C10 1.501, C11 1.503, H23 1.079, H24 1.079

Double bonds: O1=C2, C3=C4

SMILES: O=C(/C=C\[C@H]1CO1)OCC1CC1